**Conformers, calculated (gas phase, atoms numbered as in the SMILES, hydrogens last, ±0.4 kJ/mol)**

**CS[C@@H]1C[C@@H](CCO)[C@@H](N)S[C@@H]1C**

conformer  shape                                                                                                                                                                      relative energy (kJ/mol)
1          C1-S2-C3-C4 -83°; C4-C5-C6-C7 177°; C5-C6-C7-O8 56°; C6-C7-O8-H25 179°; C5-C9-N10-H27 177°; S2 on C3 axial; C6 on C5 equatorial; N10 on C9 axial; C13 on C12 equatorial    0.00
2          C1-S2-C3-C4 -75°; C4-C5-C6-C7 -48°; C5-C6-C7-O8 -52°; C6-C7-O8-H25 -61°; C5-C9-N10-H27 -171°; S2 on C3 equatorial; C6 on C5 axial; N10 on C9 equatorial; C13 on C12 axial  2.33
3          C1-S2-C3-C4 -80°; C4-C5-C6-C7 -55°; C5-C6-C7-O8 79°; C6-C7-O8-H25 70°; C5-C9-N10-H27 72°; S2 on C3 equatorial; C6 on C5 axial; N10 on C9 equatorial; C13 on C12 axial      3.87
4          C1-S2-C3-C4 -81°; C4-C5-C6-C7 -71°; C5-C6-C7-O8 -61°; C6-C7-O8-H25 179°; C5-C9-N10-H27 -67°; S2 on C3 axial; C6 on C5 equatorial; N10 on C9 axial; C13 on C12 equatorial   4.04
5          C1-S2-C3-C4 -178°; C4-C5-C6-C7 -51°; C5-C6-C7-O8 -169°; C6-C7-O8-H25 -62°; C5-C9-N10-H27 69°; S2 on C3 equatorial; C6 on C5 axial; N10 on C9 equatorial; C13 on C12 axial  4.85

**CS[C@@H]1C[C@@H](CCO)[C@H](N)S[C@H]1C**

conformer  shape                                                                                                                                                                     relative energy (kJ/mol)
1          C1-S2-C3-C4 65°; C4-C5-C6-C7 -54°; C5-C6-C7-O8 -55°; C6-C7-O8-H25 -178°; C5-C9-N10-H27 -61°; S2 on C3 equatorial; C6 on C5 axial; N10 on C9 axial; C13 on C12 equatorial  0.00
2          C1-S2-C3-C4 -74°; C4-C5-C6-C7 -52°; C5-C6-C7-O8 -59°; C6-C7-O8-H25 66°; C5-C9-N10-H27 -177°; S2 on C3 equatorial; C6 on C5 axial; N10 on C9 axial; C13 on C12 equatorial  3.29
3          C1-S2-C3-C4 68°; C4-C5-C6-C7 -170°; C5-C6-C7-O8 172°; C6-C7-O8-H25 63°; C5-C9-N10-H27 -64°; S2 on C3 equatorial; C6 on C5 axial; N10 on C9 axial; C13 on C12 equatorial   3.89
4          C1-S2-C3-C4 -74°; C4-C5-C6-C7 -140°; C5-C6-C7-O8 -59°; C6-C7-O8-H25 76°; C5-C9-N10-H27 -62°; S2 on C3 equatorial; C6 on C5 axial; N10 on C9 axial; C13 on C12 equatorial  5.92
5          C1-S2-C3-C4 70°; C4-C5-C6-C7 -164°; C5-C6-C7-O8 -90°; C6-C7-O8-H25 55°; C5-C9-N10-H27 -70°; hydrogen bond O8-H···N10 1.88 Å                                               8.09

**Cc1ccc(C#N)c(NCc2nncs2)c1**

conformer  shape                                                        relative energy (kJ/mol)
1          C5-C8-N9-C10 170°; C8-N9-C10-C11 76°; N9-C10-C11-N12 -143°   0.00
2          C5-C8-N9-C10 -168°; C8-N9-C10-C11 60°; N9-C10-C11-N12 -135°  0.80
3          C5-C8-N9-C10 -162°; C8-N9-C10-C11 75°; N9-C10-C11-N12 119°   6.73
4          C5-C8-N9-C10 168°; C8-N9-C10-C11 178°; N9-C10-C11-N12 139°   8.46
5          C5-C8-N9-C10 167°; C8-N9-C10-C11 178°; N9-C10-C11-N12 140°   8.51

**COc1ccc(CC(=O)c2ccccc2)c(N(C)C)c1**

conformer  shape                                                                                           relative energy (kJ/mol)
1          C1-O2-C3-C4 0°; C5-C6-C7-C8 142°; C6-C7-C8-O9 133°; C7-C8-C10-C11 168°; C6-C16-N17-C18 151°     0.00
2          C1-O2-C3-C4 0°; C5-C6-C7-C8 -50°; C6-C7-C8-O9 106°; C7-C8-C10-C11 177°; C6-C16-N17-C18 74°      0.54
3          C1-O2-C3-C4 -178°; C5-C6-C7-C8 143°; C6-C7-C8-O9 133°; C7-C8-C10-C11 -11°; C6-C16-N17-C18 149°  0.64

**C=C[C@@H](O/C=C/[SiH3])c1ccc(C(F)(F)F)cc1**

conformer  shape                                                                                          relative energy (kJ/mol)
1          C1-C2-C3-O4 -129°; C2-C3-O4-C5 -163°; C3-O4-C5-C6 -3°; C2-C3-C8-C9 94°; C10-C11-C12-F13 163°   0.00
2          C1-C2-C3-O4 124°; C2-C3-O4-C5 -166°; C3-O4-C5-C6 -2°; C2-C3-C8-C9 -89°; C10-C11-C12-F13 -130°  0.69
3          C1-C2-C3-O4 1°; C2-C3-O4-C5 -166°; C3-O4-C5-C6 -3°; C2-C3-C8-C9 95°; C10-C11-C12-F13 -144°     0.80
4          C1-C2-C3-O4 -4°; C2-C3-O4-C5 -82°; C3-O4-C5-C6 7°; C2-C3-C8-C9 123°; C10-C11-C12-F13 -124°     4.37
5          C1-C2-C3-O4 0°; C2-C3-O4-C5 -171°; C3-O4-C5-C6 -175°; C2-C3-C8-C9 -78°; C10-C11-C12-F13 151°   6.22

**CC(=O)OC[SiH2]c1ccc(N)cc1**

conformer  shape                                                                                            relative energy (kJ/mol)
1          C1-C2-O4-C5 -175°; C2-O4-C5-Si6 57°; O4-C5-Si6-C7 22°; C5-Si6-C7-C8 80°; C9-C10-N11-H23 26°      0.00
2          C1-C2-O4-C5 -172°; C2-O4-C5-Si6 101°; O4-C5-Si6-C7 -46°; C5-Si6-C7-C8 120°; C9-C10-N11-H23 26°   4.14
3          C1-C2-O4-C5 180°; C2-O4-C5-Si6 -180°; O4-C5-Si6-C7 61°; C5-Si6-C7-C8 104°; C9-C10-N11-H23 25°    5.93
4          C1-C2-O4-C5 -180°; C2-O4-C5-Si6 176°; O4-C5-Si6-C7 -61°; C5-Si6-C7-C8 93°; C9-C10-N11-H23 -157°  6.36
5          C1-C2-O4-C5 -178°; C2-O4-C5-Si6 171°; O4-C5-Si6-C7 -60°; C5-Si6-C7-C8 -80°; C9-C10-N11-H23 -25°  6.44